A relaxed molecule: calculated positions (Å); atoms in the order of the SMILES, hydrogens last

atom x y z
C1 -0.910 0.297 -1.127
C2 0.007 0.240 0.088
C3 1.294 1.013 -0.196
C4 -0.703 0.845 1.298
C5 0.383 -1.189 0.424
C6 0.233 -2.306 -0.483
N7 -0.700 -2.283 0.360
H8 -0.428 -0.135 -2.006
H9 -1.161 1.333 -1.355
H10 -1.835 -0.249 -0.947
H11 1.816 0.598 -1.059
H12 1.970 0.976 0.660
H13 1.073 2.060 -0.404
H14 -1.617 0.294 1.520
H15 -0.063 0.812 2.181
H16 -0.964 1.888 1.110
H17 1.064 -1.290 1.264
H18 0.543 -2.903 -1.326

Bonds of each atom but hydrogen, with their lengths:
C1: C2 1.523, H8 1.092, H9 1.090, H10 1.089
C2: C1 1.523, C3 1.528, C4 1.528, C5 1.515
C3: C2 1.528, H11 1.091, H12 1.091, H13 1.090
C4: C2 1.528, H14 1.090, H15 1.091, H16 1.091
C5: C2 1.515, C6 1.447, N7 1.541, H17 1.086
C6: C5 1.447, N7 1.258, H18 1.078
N7: C5 1.541, C6 1.258

Double bond: C6=N7

SMILES: CC(C)(C)[C@@H]1C=N1